Isomers, calculated (isolated molecules, 298.15 K):

C9H15N5O5S (±0.9 kcal/mol):

isomer: enthalpy above the lowest of these (kcal/mol)
Nc1nc(S(=O)(=O)CC(=O)N[C@@H]2CCC[C@H]2NO)no1: 8.0
C[C@@H](CS(N)(=O)=O)c1nnoc1OC(=O)[C@@H]1CNCN1: 0.0

C12H15NO2 (±0.2 kcal/mol):

O/N=C\[C@@](O)(c1ccccc1)C1CCC1: 1.4
O/N=C/[C@@](O)(c1ccccc1)C1CCC1: 0.0